Bonds broken and formed, computed (isolated molecules, 298.15 K, bond dissociation enthalpies in kJ/mol, from a machine-learned potential, ±1.9 kJ/mol):

CC(N)S(C)=O + ClCl → CC(N)S(=O)CCl + Cl: ΔH -106.7 kJ/mol
  broken: C-H in CC(N)S(C)=O 417.5, Cl-Cl in ClCl 242.0
  formed: C-Cl in CC(N)S(=O)CCl 335.1, H-Cl in Cl 431.1